Calculated electron affinities of radicals (gas phase, 298.15 K, ±0.4 kcal/mol):

radical       anion          electron affinity (kcal/mol)
CC[C](Cl)C=O  CC[C-](Cl)C=O  44.7